Calculated positions (Å) and forces (eV/Å, ±0.009), a distorted molecule. Atoms in the order of the SMILES, hydrogens last

N#CC[C@@H]1C=C[C@H](C2CC2)C=C1

Energy above the relaxed shape: 1.121 eV

Positions:
N1 2.810 0.840 0.531
C2 2.007 1.694 0.822
C3 0.982 2.635 1.173
C4 -0.432 2.069 0.755
C5 -0.691 0.919 1.675
C6 -0.906 -0.355 1.222
C7 -0.875 -0.658 -0.342
C8 0.258 -1.656 -0.626
C9 0.231 -2.511 -1.780
C10 0.096 -3.122 -0.397
C11 -0.750 0.576 -1.167
C12 -0.473 1.830 -0.709
H13 1.182 3.593 0.572
H14 1.047 2.907 2.149
H15 -1.155 2.901 1.071
H16 -0.789 1.033 2.726
H17 -1.099 -1.204 1.773
H18 -1.791 -1.188 -0.521
H19 1.279 -1.202 -0.350
H20 1.049 -2.636 -2.434
H21 -0.730 -2.413 -2.334
H22 0.921 -3.719 -0.031
H23 -0.918 -3.380 -0.048
H24 -0.703 0.489 -2.245
H25 -0.403 2.679 -1.394

Forces:
N1 -3.240 3.546 1.157
C2 3.906 -4.141 -1.184
C3 -0.638 1.317 -4.125
C4 0.134 2.058 1.994
C5 -0.989 -3.078 -1.558
C6 0.854 3.213 -3.442
C7 0.835 -0.144 2.329
C8 2.541 2.724 1.957
C9 -2.780 -0.482 -1.369
C10 -0.646 0.031 -0.055
C11 0.900 1.628 -0.257
C12 -1.158 -1.877 0.017
H13 -0.260 -1.234 0.717
H14 0.000 0.528 2.930
H15 0.837 -0.916 -0.623
H16 0.193 0.718 0.776
H17 -0.318 -1.373 1.588
H18 -0.715 -0.187 -0.492
H19 -1.599 -0.777 -0.394
H20 0.952 -0.335 -0.173
H21 0.792 -0.371 0.266
H22 -0.159 0.205 0.144
H23 0.694 -0.292 -0.416
H24 -0.307 -0.411 -0.084
H25 0.174 -0.351 0.297